# Vibrations of CS(=O)(=O)c1cccc(C[C@@H]2CSCc3ncoc32)c1, C14H15NO3S2, computed (isolated molecules, harmonic)

Vibrational wavenumbers, cm⁻¹: 24, 35, 45, 69, 87, 108, 118, 172, 197, 214, 232, 253, 268, 280, 304, 314, 348, 362, 375, 430, 442, 449, 471, 507, 541, 548, 622, 638, 664, 687, 701, 714, 747, 760, 778, 792, 816, 846, 856, 883, 924, 939, 947, 949, 968, 978, 979, 985, 1005, 1016, 1060, 1107, 1112, 1120, 1138, 1154, 1181, 1185, 1195, 1207, 1229, 1236, 1242, 1257, 1314, 1317, 1325, 1338, 1354, 1355, 1373, 1376, 1421, 1458, 1463, 1466, 1467, 1476, 1491, 1515, 1545, 1625, 1648, 1691, 3036, 3047, 3051, 3053, 3055, 3099, 3113, 3115, 3159, 3168, 3172, 3197, 3213, 3215, 3284
Zero-point energy: 171.3 kcal/mol
Entropy at 298.15 K (vibrations below 60 cm^-1 counted as 60): 564.6 J/(mol K)
Rotational constants (GHz): 0.462, 0.230, 0.193